# Reaction enthalpies from bond strengths (computed, isolated molecules, 298.15 K, bond dissociation enthalpies in kcal/mol, from a machine-learned potential, ±0.4 kcal/mol)

OC(=CCl)CBr + [H][H] → OC=CCl + CBr: ΔH -5.8 kcal/mol
  broken: C-C in OC(=CCl)CBr 103.4, H-H in [H][H] 104.1
  formed: C-H in OC=CCl 112.7, C-H in CBr 100.6